**Calculated conformers (isolated molecules, atoms numbered as in the SMILES, hydrogens last, ±0.004 eV)**

COC[C@H]1C(=O)N[C@H]1C

conformer	shape	energy above the lowest (eV)
1	C1-O2-C3-C4 -180°; O2-C3-C4-C5 -173°	0.000
2	C1-O2-C3-C4 172°; O2-C3-C4-C5 -44°	0.052
3	C1-O2-C3-C4 -80°; O2-C3-C4-C5 -172°	0.059
4	C1-O2-C3-C4 101°; O2-C3-C4-C5 -40°	0.063
5	C1-O2-C3-C4 -76°; O2-C3-C4-C5 93°	0.082

COC[C@H]1C(=O)N[C@@H]1C

conformer	shape	energy above the lowest (eV)
1	C1-O2-C3-C4 -179°; O2-C3-C4-C5 -170°	0.000
2	C1-O2-C3-C4 172°; O2-C3-C4-C5 -54°	0.009
3	C1-O2-C3-C4 106°; O2-C3-C4-C5 -51°	0.039
4	C1-O2-C3-C4 -77°; O2-C3-C4-C5 -167°	0.053

C=C[C@H]1NC(=O)[C@H]1Cl

conformer	shape	energy above the lowest (eV)
1	C1-C2-C3-N4 130°	0.000
2	C1-C2-C3-N4 1°	0.022